Computed tautomers (isolated molecules, 298.15 K, from a machine-learned potential, ±0.02 eV):

tautomer A,tautomer B,ΔH (A to B) (eV),ΔG (A to B) (eV)
CN(CBr)C(=O)CCC(=O)O,CN(CBr)C(O)=CC=C(O)O,1.828,1.845
CN(CBr)C(=O)CCC(=O)O,CN(CBr)C(=O)CC=C(O)O,0.954,0.976
CN(CBr)C(=O)CCC(=O)O,CN(CBr)C(O)=CCC(=O)O,0.855,0.902